Vibrations, computed (isolated molecules, harmonic)

**C=CCC[C@H](OC(C)=O)[S@](C)=O, C8H14O3S**

Vibrational wavenumbers, cm⁻¹: 43, 46, 55, 61, 68, 86, 113, 129, 217, 227, 237, 253, 266, 296, 357, 392, 446, 484, 530, 601, 638, 662, 706, 744, 778, 891, 939, 950, 952, 959, 969, 1009, 1022, 1054, 1061, 1072, 1111, 1128, 1169, 1212, 1260, 1266, 1312, 1322, 1331, 1332, 1357, 1400, 1412, 1451, 1460, 1477, 1479, 1483, 1486, 1500, 1696, 1802, 3022, 3043, 3047, 3066, 3077, 3081, 3106, 3140, 3141, 3148, 3155, 3163, 3184, 3238
Zero-point energy: 133.5 kcal/mol
Entropy at 298.15 K (vibrations below 60 cm^-1 counted as 60): 517.2 J/(mol K)
Rotational constants (GHz): 0.943, 0.542, 0.393

**C=CCC[C@H]([SiH3])OC(C)=O, C7H14O2Si**

Vibrational wavenumbers, cm⁻¹: 20, 36, 46, 74, 92, 107, 116, 152, 201, 257, 295, 360, 409, 419, 438, 594, 606, 622, 649, 672, 773, 840, 897, 906, 933, 939, 957, 964, 966, 990, 1016, 1032, 1051, 1071, 1105, 1155, 1201, 1251, 1281, 1297, 1322, 1351, 1361, 1395, 1411, 1457, 1479, 1480, 1488, 1495, 1694, 1796, 2248, 2252, 2277, 3028, 3038, 3065, 3068, 3082, 3092, 3136, 3139, 3144, 3181, 3236
Zero-point energy: 122.2 kcal/mol
Entropy at 298.15 K (vibrations below 60 cm^-1 counted as 60): 481.3 J/(mol K)
Rotational constants (GHz): 1.151, 0.898, 0.619

**CC#C[C@H](CCC)OC(C)=O, C9H14O2**

Vibrational wavenumbers, cm⁻¹: 14, 42, 57, 60, 74, 83, 87, 155, 201, 229, 251, 284, 313, 329, 392, 420, 536, 558, 614, 642, 737, 780, 899, 921, 947, 985, 1028, 1056, 1058, 1064, 1073, 1075, 1129, 1153, 1199, 1259, 1283, 1304, 1334, 1372, 1383, 1404, 1414, 1418, 1420, 1481, 1488, 1491, 1492, 1493, 1503, 1508, 1517, 1795, 2323, 3032, 3036, 3045, 3050, 3067, 3071, 3078, 3100, 3113, 3117, 3125, 3126, 3142, 3182
Zero-point energy: 133.5 kcal/mol
Entropy at 298.15 K (vibrations below 60 cm^-1 counted as 60): 501.5 J/(mol K)
Rotational constants (GHz): 1.031, 0.707, 0.450

**CC#C[C@H](CCN)OC(C)=O, C8H13NO2**

Vibrational wavenumbers, cm⁻¹: 3, 44, 47, 60, 76, 88, 116, 161, 220, 229, 261, 299, 320, 349, 394, 478, 522, 566, 612, 642, 747, 823, 889, 919, 966, 986, 1031, 1056, 1059, 1064, 1072, 1084, 1111, 1163, 1204, 1275, 1286, 1319, 1343, 1391, 1396, 1413, 1420, 1432, 1481, 1487, 1488, 1492, 1493, 1522, 1660, 1793, 2323, 2993, 3050, 3050, 3067, 3076, 3102, 3118, 3124, 3125, 3142, 3181, 3504, 3595
Zero-point energy: 127.0 kcal/mol
Entropy at 298.15 K (vibrations below 60 cm^-1 counted as 60): 494.3 J/(mol K)
Rotational constants (GHz): 1.182, 0.715, 0.486